## Calculated geometry (isolated molecules, Å, at the energy minimum)

24
C9H12O3
H 1.814 3.426 -2.393
C 1.668 0.128 0.688
H 1.467 -1.137 2.115
C -3.112 0.369 0.681
H 1.107 -1.308 -0.816
C -2.769 -0.502 -0.439
O -0.580 -1.162 1.706
H -2.584 0.259 1.618
C -1.699 -1.564 -0.350
H -4.107 0.791 0.728
C 2.468 1.765 -0.996
H 3.584 1.061 0.637
H 0.263 0.230 -0.956
C 2.854 0.693 -0.083
H -2.117 -2.462 0.105
C 0.642 -0.501 -0.238
H -3.537 -0.688 -1.182
C -0.537 -1.084 0.493
O 2.208 -0.827 1.583
O -2.312 0.853 -0.411
H -1.353 -1.806 -1.356
H 1.188 0.939 1.244
C 2.115 2.646 -1.739
H 3.329 -0.118 -0.638
SMILES: C#CC[C@H](O)CC(=O)C[C@H]1CO1

25
C9H12O4
H -1.609 0.780 2.984
O -3.389 -1.090 2.631
C 1.420 -0.743 -3.133
H 0.517 -1.138 1.884
H 0.864 0.377 2.707
H -1.100 -0.689 3.795
O -1.981 -1.490 0.935
O -0.750 1.585 0.715
C 0.888 0.210 -0.343
H -3.965 -1.591 2.041
H 0.665 -0.839 -0.556
C 0.704 1.061 -1.587
H -0.330 0.959 -1.930
H 2.672 0.762 -2.370
O 1.002 2.421 -1.330
C 0.008 0.638 0.798
H 1.028 -2.888 -3.753
C 0.127 -0.143 2.091
C 1.643 0.636 -2.709
H 1.930 0.251 -0.006
H 0.347 2.716 -0.689
C -2.199 -0.996 2.012
C 1.208 -1.885 -3.457
H 1.496 1.312 -3.551
C -1.200 -0.216 2.819
SMILES: C#CC[C@H](O)CC(=O)CCC(=O)O

22
C8H12O2
C 0.812 0.259 -2.616
H 1.937 -0.269 1.926
H -0.392 -1.002 4.366
C 0.099 -0.672 2.307
C 0.405 -0.146 -0.155
C -0.824 -0.515 3.494
H -1.043 -0.358 -1.686
H 1.214 -0.747 -2.720
O 1.346 -0.104 2.668
C 0.202 0.685 -3.873
O 1.532 -0.598 -0.091
H -0.611 1.294 -1.346
H -0.570 1.084 1.264
C -0.193 0.293 -1.470
C -0.465 0.012 1.069
H 1.658 0.904 -2.380
H -1.798 -0.959 3.291
H -1.466 -0.361 0.837
H 0.231 -1.737 2.085
C -0.331 1.042 -4.893
H -0.786 1.354 -5.800
H -0.959 0.542 3.723
SMILES: C#CCCC(=O)C[C@H](C)O

23
C7H11BO4
H 0.194 2.327 -2.455
H -1.672 1.078 -2.667
H 2.080 -0.676 -0.164
C 2.601 -2.029 2.145
O -3.255 0.445 -0.393
B -2.368 1.454 -0.624
C -1.210 1.186 -1.680
H 1.707 -0.132 2.259
H 0.979 -2.021 -0.041
C 0.055 -0.109 0.055
H -1.070 -0.952 -1.517
O -0.356 2.340 -1.671
H 0.423 -0.204 -2.059
H -1.843 3.268 -0.344
O -0.481 0.570 0.903
C 3.522 -2.783 2.334
C 1.200 -1.036 0.376
O -2.564 2.685 -0.092
H -3.929 0.705 0.238
C -0.424 -0.079 -1.380
H 4.332 -3.444 2.514
H 0.594 -1.467 2.394
C 1.486 -1.125 1.869
SMILES: C#CCCC(=O)C[C@H](O)B(O)O

20
C8H9NO2
C 0.940 0.557 0.194
N -1.564 -2.721 -2.289
H -1.801 1.359 -0.502
C 3.086 0.742 1.390
C -1.383 0.428 -0.893
C -0.410 -0.106 0.138
H 1.269 0.209 2.292
C 1.797 0.057 1.351
H -0.848 0.674 -1.812
C 4.140 1.326 1.397
H 5.073 1.831 1.416
H 1.439 0.376 -0.762
H 0.793 1.638 0.251
O -0.717 -1.012 0.887
O -3.313 -0.800 -0.044
C -2.535 -0.533 -1.179
H -3.201 -0.078 -1.910
H -2.706 -1.158 0.617
C -2.006 -1.774 -1.794
H 1.949 -1.017 1.254
SMILES: C#CCCC(=O)C[C@H](O)C#N